Calculated reaction thermochemistry (isolated molecules, 298.15 K, ±0.03 eV)

{"reaction": "O=[N+]([O-])c1ccc(C2CCN=N2)cc1 + chlorine, ClCl -> O=[N+]([O-])c1ccc(C2CCN=N2)c(Cl)c1 + hydrogen chloride, Cl", "heat_of_reaction_ev": -1.240, "gibbs_energy_of_reaction_ev": -1.207, "log10_k": 20.4}
{"reaction": "O=[N+]([O-])c1ccc(C2CCN=N2)cc1 + chlorine, ClCl -> O=[N+]([O-])c1ccc(C2(Cl)CCN=N2)cc1 + hydrogen chloride, Cl", "heat_of_reaction_ev": -1.259, "gibbs_energy_of_reaction_ev": -1.212, "log10_k": 20.5}
{"reaction": "O=[N+]([O-])c1ccc(C2CCN=N2)cc1 + chlorine, ClCl -> O=[N+]([O-])c1ccc(C2N=NCC2Cl)cc1 + hydrogen chloride, Cl", "heat_of_reaction_ev": -1.208, "gibbs_energy_of_reaction_ev": -1.169, "log10_k": 19.8}
{"reaction": "O=[N+]([O-])c1ccc(C2CCN=N2)cc1 + chlorine, ClCl -> O=[N+]([O-])c1ccc(C2CCN=N2)cc1Cl + hydrogen chloride, Cl", "heat_of_reaction_ev": -0.959, "gibbs_energy_of_reaction_ev": -0.934, "log10_k": 15.8}
{"reaction": "OB(O)C1CCN=N1 + chlorine, ClCl -> OB(O)C1(Cl)CCN=N1 + hydrogen chloride, Cl", "heat_of_reaction_ev": -1.245, "gibbs_energy_of_reaction_ev": -1.213, "log10_k": 20.5}
{"reaction": "OB(O)C1CCN=N1 + chlorine, ClCl -> OB(O)C1N=NCC1Cl + hydrogen chloride, Cl", "heat_of_reaction_ev": -1.269, "gibbs_energy_of_reaction_ev": -1.237, "log10_k": 20.9}
{"reaction": "OCCC1CCN=N1 + methane, C -> CC1CCN=N1 + ethanol, CCO", "heat_of_reaction_ev": 0.194, "gibbs_energy_of_reaction_ev": 0.078, "log10_k": -1.3}
{"reaction": "OCCC1CCN=N1 -> O=CCC1CCN=N1 + hydrogen, [H][H]", "heat_of_reaction_ev": 0.799, "gibbs_energy_of_reaction_ev": 0.396, "log10_k": -6.7}
{"reaction": "OCCC1CCN=N1 + chlorine, ClCl -> OC(Cl)CC1CCN=N1 + hydrogen chloride, Cl", "heat_of_reaction_ev": -1.532, "gibbs_energy_of_reaction_ev": -1.494, "log10_k": 25.3}
{"reaction": "OCCC1CCN=N1 + methane, C -> CCC1CCN=N1 + methanol, CO", "heat_of_reaction_ev": 0.330, "gibbs_energy_of_reaction_ev": 0.219, "log10_k": -3.7}
{"reaction": "[SiH3]C1CCN=N1 + chlorine, ClCl -> [SiH3]C1(Cl)CCN=N1 + hydrogen chloride, Cl", "heat_of_reaction_ev": -1.229, "gibbs_energy_of_reaction_ev": -1.197, "log10_k": 20.2}
{"reaction": "[SiH3]C1CCN=N1 + chlorine, ClCl -> [SiH3]C1CC(Cl)N=N1 + hydrogen chloride, Cl", "heat_of_reaction_ev": -1.230, "gibbs_energy_of_reaction_ev": -1.207, "log10_k": 20.4}
{"reaction": "c1ccc(OC2CCN=N2)cc1 + nitric acid, O[N+](=O)[O-] -> O=[N+]([O-])c1cccc(OC2CCN=N2)c1 + water, O", "heat_of_reaction_ev": -1.313, "gibbs_energy_of_reaction_ev": -1.247, "log10_k": 21.1}
{"reaction": "c1ccc(OC2CCN=N2)cc1 + chlorine, ClCl -> ClC1CN=NC1Oc1ccccc1 + hydrogen chloride, Cl", "heat_of_reaction_ev": -1.180, "gibbs_energy_of_reaction_ev": -1.148, "log10_k": 19.4}
{"reaction": "c1ccc(OC2CCN=N2)cc1 + chlorine, ClCl -> ClC1(Oc2ccccc2)CCN=N1 + hydrogen chloride, Cl", "heat_of_reaction_ev": -1.320, "gibbs_energy_of_reaction_ev": -1.274, "log10_k": 21.5}
{"reaction": "c1ccc(OC2CCN=N2)cc1 + nitric acid, O[N+](=O)[O-] -> O=[N+]([O-])c1ccc(OC2CCN=N2)cc1 + water, O", "heat_of_reaction_ev": -1.354, "gibbs_energy_of_reaction_ev": -1.290, "log10_k": 21.8}
{"reaction": "c1coc(C2CCN=N2)c1 + nitric acid, O[N+](=O)[O-] -> O=[N+]([O-])c1ccc(C2CCN=N2)o1 + water, O", "heat_of_reaction_ev": -1.104, "gibbs_energy_of_reaction_ev": -1.040, "log10_k": 17.6}
{"reaction": "c1coc(C2CCN=N2)c1 + nitric acid, O[N+](=O)[O-] -> O=[N+]([O-])c1coc(C2CCN=N2)c1 + water, O", "heat_of_reaction_ev": -1.170, "gibbs_energy_of_reaction_ev": -1.109, "log10_k": 18.7}
{"reaction": "c1coc(C2CCN=N2)c1 + chlorine, ClCl -> Clc1coc(C2CCN=N2)c1 + hydrogen chloride, Cl", "heat_of_reaction_ev": -1.124, "gibbs_energy_of_reaction_ev": -1.101, "log10_k": 18.6}
{"reaction": "c1coc(C2CCN=N2)c1 + chlorine, ClCl -> ClC1CN=NC1c1ccco1 + hydrogen chloride, Cl", "heat_of_reaction_ev": -1.250, "gibbs_energy_of_reaction_ev": -1.216, "log10_k": 20.6}
{"reaction": "c1csc(C2CCN=N2)c1 + nitric acid, O[N+](=O)[O-] -> O=[N+]([O-])c1ccc(C2CCN=N2)s1 + water, O", "heat_of_reaction_ev": -1.146, "gibbs_energy_of_reaction_ev": -1.083, "log10_k": 18.3}
{"reaction": "c1csc(C2CCN=N2)c1 + chlorine, ClCl -> Clc1csc(C2CCN=N2)c1 + hydrogen chloride, Cl", "heat_of_reaction_ev": -1.195, "gibbs_energy_of_reaction_ev": -1.172, "log10_k": 19.8}
{"reaction": "c1csc(C2CCN=N2)c1 + chlorine, ClCl -> ClC1(c2cccs2)CCN=N1 + hydrogen chloride, Cl", "heat_of_reaction_ev": -1.284, "gibbs_energy_of_reaction_ev": -1.239, "log10_k": 20.9}
{"reaction": "c1csc(C2CCN=N2)c1 + chlorine, ClCl -> ClC1CN=NC1c1cccs1 + hydrogen chloride, Cl", "heat_of_reaction_ev": -1.246, "gibbs_energy_of_reaction_ev": -1.210, "log10_k": 20.4}
{"reaction": "BrN1CCN=N1 + chlorine, ClCl -> ClC1CN=NN1Br + hydrogen chloride, Cl", "heat_of_reaction_ev": -1.145, "gibbs_energy_of_reaction_ev": -1.134, "log10_k": 19.2}
{"reaction": "BrN1CCN=N1 + chlorine, ClCl -> ClC1CN(Br)N=N1 + hydrogen chloride, Cl", "heat_of_reaction_ev": -1.152, "gibbs_energy_of_reaction_ev": -1.131, "log10_k": 19.1}
{"reaction": "C#CC1CN=NN1 + hydrogen, [H][H] -> C=CC1CN=NN1", "heat_of_reaction_ev": -1.852, "gibbs_energy_of_reaction_ev": -1.467, "log10_k": 24.8}
{"reaction": "C#CC1CN=NN1 + chlorine, ClCl -> C#CC1(Cl)CN=NN1 + hydrogen chloride, Cl", "heat_of_reaction_ev": -1.262, "gibbs_energy_of_reaction_ev": -1.232, "log10_k": 20.8}
{"reaction": "C#CC1CN=NN1 + chlorine, ClCl -> C#CC1NN=NC1Cl + hydrogen chloride, Cl", "heat_of_reaction_ev": -1.184, "gibbs_energy_of_reaction_ev": -1.162, "log10_k": 19.6}
{"reaction": "C#CC1CN=NN1 + methane, C -> acetylene, C#C + CC1CN=NN1", "heat_of_reaction_ev": 0.158, "gibbs_energy_of_reaction_ev": 0.168, "log10_k": -2.8}
{"reaction": "C1CC(N2CCN=N2)C1 + chlorine, ClCl -> ClC1CN=NN1C1CCC1 + hydrogen chloride, Cl", "heat_of_reaction_ev": -1.423, "gibbs_energy_of_reaction_ev": -1.401, "log10_k": 23.7}
{"reaction": "C1CC(N2CCN=N2)C1 + chlorine, ClCl -> ClC1CC(N2CCN=N2)C1 + hydrogen chloride, Cl", "heat_of_reaction_ev": -1.346, "gibbs_energy_of_reaction_ev": -1.329, "log10_k": 22.5}
{"reaction": "C1CC(N2CCN=N2)C1 + hydrogen, [H][H] -> CCCCN1CCN=N1", "heat_of_reaction_ev": -1.424, "gibbs_energy_of_reaction_ev": -1.124, "log10_k": 19.0}
{"reaction": "C1CC(N2CCN=N2)C1 + hydrogen, [H][H] -> CCC(C)N1CCN=N1", "heat_of_reaction_ev": -1.520, "gibbs_energy_of_reaction_ev": -1.208, "log10_k": 20.4}
{"reaction": "C1CC1C1CN=NN1 + hydrogen, [H][H] -> CCCC1CN=NN1", "heat_of_reaction_ev": -1.539, "gibbs_energy_of_reaction_ev": -1.204, "log10_k": 20.4}
{"reaction": "C1CC1C1CN=NN1 + hydrogen, [H][H] -> CC(C)C1CN=NN1", "heat_of_reaction_ev": -1.604, "gibbs_energy_of_reaction_ev": -1.253, "log10_k": 21.2}
{"reaction": "C1CC1C1CN=NN1 + chlorine, ClCl -> ClC1(C2CN=NN2)CC1 + hydrogen chloride, Cl", "heat_of_reaction_ev": -1.258, "gibbs_energy_of_reaction_ev": -1.210, "log10_k": 20.5}
{"reaction": "C1CC1C1CN=NN1 + chlorine, ClCl -> ClC1CC1C1CN=NN1 + hydrogen chloride, Cl", "heat_of_reaction_ev": -1.179, "gibbs_energy_of_reaction_ev": -1.164, "log10_k": 19.7}
{"reaction": "C1CNN=N1 + chlorine, ClCl -> ClC1CN=NN1 + hydrogen chloride, Cl", "heat_of_reaction_ev": -1.419, "gibbs_energy_of_reaction_ev": -1.396, "log10_k": 23.6}
{"reaction": "C1CNN=N1 + chlorine, ClCl -> ClC1CNN=N1 + hydrogen chloride, Cl", "heat_of_reaction_ev": -1.227, "gibbs_energy_of_reaction_ev": -1.205, "log10_k": 20.4}